## Computed geometry and vibrations (gas phase, Å, at the energy minimum)

### C=C[C@@H](O)[C@@]12NCOC[C@]13CC[C@@H](S)[C@H]3SCS2, C12H19NO2S3

37
C=C[C@@H](O)[C@@]12NCOC[C@]13CC[C@@H](S)[C@H]3SCS2 C12H19NO2S3
O -1.7228 -0.1641 -1.6248
S -1.7972 2.6341 2.2577
H 2.5957 -0.4719 -0.4351
S -2.0983 -0.8256 1.2777
H 0.6254 -2.4178 -2.5779
C 0.5699 -0.5816 -0.5494
H 3.0560 1.1674 -1.8751
H -1.2536 -3.0965 1.5013
H 0.0153 2.7191 0.1907
H 1.3187 1.6435 3.5048
H 2.3145 1.4402 0.9690
H -2.0699 -0.3902 -0.7484
H -2.9243 1.9578 2.5122
C 1.5107 0.8910 1.4469
H 1.5487 0.9238 -2.7547
C -0.6509 1.2716 2.6219
C -0.4134 -0.6450 -1.7913
H 0.8748 2.8054 2.2730
C 0.1861 1.8212 -0.3939
H -1.7211 -2.7002 -0.1672
C 1.9978 0.9451 -1.7622
C 0.8266 1.7502 2.5406
H -0.0259 -0.6157 2.1318
H 0.0129 0.0346 -2.5252
C -1.1990 -2.3435 0.7180
O 1.4559 2.0364 -1.0295
S 0.5706 -2.1871 0.3428
C -0.3655 -2.0079 -2.4308
H -0.8965 0.8942 3.6115
C -0.6235 0.1397 1.6160
C -1.4472 -2.6576 -2.8548
N 1.8902 -0.3798 -1.1565
H -1.3618 -3.6186 -3.3407
H -2.4322 -2.2299 -2.7314
C 0.3372 0.5610 0.4802
H -0.6183 1.7266 -1.1201
H 1.9144 -0.0294 1.8727

Frequencies (harmonic, cm-1): 54, 80, 102, 125, 155, 167, 169, 176, 214, 225, 247, 255, 262, 283, 310, 317, 329, 349, 378, 388, 419, 430, 450, 496, 514, 536, 568, 612, 631, 643, 670, 694, 719, 726, 747, 791, 819, 835, 859, 872, 904, 918, 938, 948, 962, 979, 988, 1002, 1022, 1029, 1039, 1054, 1068, 1089, 1096, 1117, 1143, 1160, 1185, 1191, 1202, 1220, 1235, 1240, 1272, 1282, 1302, 1304, 1308, 1318, 1320, 1336, 1339, 1355, 1378, 1410, 1415, 1438, 1453, 1464, 1481, 1498, 1517, 1536, 1543, 1686, 2694, 3019, 3050, 3055, 3066, 3067, 3093, 3094, 3104, 3119, 3122, 3131, 3150, 3150, 3155, 3184, 3245, 3511, 3586
Zero-point energy: 191.4 kcal/mol
Entropy at 298.15 K (vibrations below 60 cm^-1 counted as 60): 542.2 J/(mol K)
Rotational constants (GHz): 0.484, 0.317, 0.260

### C#Cc1c[nH]c2cc(C3CC3)ccc12, C13H11N

25
C#Cc1c[nH]c2cc(C3CC3)ccc12 C13H11N
C 0.4984 -1.4621 0.6062
C 1.5730 -0.9044 -0.0610
H -3.1905 -1.0909 3.1638
C -2.8506 -0.6816 2.2250
C 3.6297 0.9643 -1.7619
C -3.2821 -1.3587 0.9606
C 1.4083 0.3439 -0.6670
C 2.2747 1.2093 -1.4250
N 0.2650 2.1847 -1.2480
H -3.4536 -0.7451 0.0886
H 0.6098 -2.4279 1.0812
C 4.7827 0.7229 -2.0296
H -1.8731 0.9485 0.1427
C -0.9251 0.4276 0.0934
H 2.5221 -1.4193 -0.1153
H -2.7301 0.3916 2.2106
C -1.8537 -1.4848 1.4281
C 0.1603 0.9871 -0.5772
H 1.8226 3.1866 -2.3164
C 1.5331 2.3157 -1.7556
H -3.9151 -2.2292 1.0386
H -0.4681 2.8593 -1.3520
H -1.5814 -2.4428 1.8480
C -0.7521 -0.8136 0.6925
H 5.7959 0.5190 -2.2705

Frequencies (harmonic, cm-1): 39, 88, 99, 142, 162, 232, 255, 309, 375, 402, 426, 441, 454, 492, 528, 583, 590, 628, 628, 649, 665, 758, 767, 792, 812, 813, 823, 832, 860, 906, 926, 960, 966, 1050, 1066, 1072, 1081, 1114, 1133, 1153, 1179, 1206, 1229, 1257, 1268, 1304, 1353, 1370, 1415, 1437, 1476, 1487, 1518, 1545, 1581, 1618, 1678, 2167, 3142, 3146, 3170, 3171, 3177, 3198, 3228, 3242, 3268, 3464, 3691
Zero-point energy: 125.9 kcal/mol
Entropy at 298.15 K (vibrations below 60 cm^-1 counted as 60): 443.8 J/(mol K)
Rotational constants (GHz): 1.980, 0.383, 0.329

### CO/N=C/C=C/c1ccc(C#N)cc1, C11H10N2O

24
CO/N=C/C=C/c1ccc(C#N)cc1 C11H10N2O
C -2.9278 2.6285 -1.0802
H 0.9856 -2.6886 1.1579
C -1.5365 2.7708 -1.0786
H -1.0955 3.6976 -1.4149
C 0.8448 -0.6783 0.2700
H 5.0699 -2.9377 0.1798
O 3.3069 -3.0461 1.2621
C -0.7363 1.7304 -0.6434
C -3.7587 3.7076 -1.5274
H -4.5810 1.3313 -0.6434
H 1.4659 0.1258 -0.1024
H -1.0593 -1.4486 0.6478
H 5.0490 -3.9667 1.6351
N -4.4311 4.5793 -1.8873
C -2.6937 0.4023 -0.2071
N 2.8247 -1.8554 0.7420
C 1.5414 -1.8400 0.7665
H 0.3361 1.8606 -0.6417
H 5.1170 -2.1928 1.7969
C -0.4978 -0.6010 0.2690
C -3.5063 1.4377 -0.6420
H -3.1433 -0.5207 0.1333
C -1.3002 0.5257 -0.2014
C 4.7262 -3.0216 1.2092

Frequencies (harmonic, cm-1): 22, 54, 64, 78, 118, 137, 179, 202, 207, 244, 300, 357, 366, 406, 461, 480, 532, 552, 556, 603, 657, 733, 746, 832, 847, 860, 882, 950, 951, 974, 989, 1002, 1037, 1102, 1130, 1184, 1186, 1197, 1217, 1225, 1239, 1278, 1315, 1331, 1346, 1378, 1444, 1468, 1491, 1516, 1546, 1602, 1629, 1656, 1680, 2279, 3044, 3122, 3126, 3148, 3160, 3185, 3186, 3199, 3211, 3214
Zero-point energy: 116.4 kcal/mol
Entropy at 298.15 K (vibrations below 60 cm^-1 counted as 60): 485.9 J/(mol K)
Rotational constants (GHz): 3.829, 0.190, 0.182

### CO/N=C\C=C/c1ccc(C#N)cc1, C11H10N2O

24
CO/N=C\C=C/c1ccc(C#N)cc1 C11H10N2O
C 0.4488 0.5065 -1.5948
H 1.4459 -3.0099 -0.2639
C -1.3991 3.7965 -3.1451
H -2.3368 3.4441 -3.5710
C 0.8044 -3.0062 1.7746
H 0.2727 0.7938 1.3132
C -0.8032 1.0779 -1.1299
H -0.7783 4.2360 -3.9200
H -1.3576 0.5995 -0.3343
C 1.1393 -0.4607 -0.9628
O -0.6471 2.7097 -2.6236
C 0.0532 -2.8388 4.1013
H 0.8069 0.8598 -2.5505
N -1.3930 2.1122 -1.6165
H 0.9667 -4.0642 1.9184
C 0.1294 -0.8587 2.6598
C 1.0707 -2.4097 0.5538
C 0.3262 -2.2295 2.8322
H -1.6025 4.5287 -2.3659
C 0.3929 -0.2734 1.4308
N -0.1681 -3.3307 5.1263
H -0.2167 -0.2599 3.4894
C 0.8487 -1.0421 0.3541
H 1.9967 -0.8809 -1.4754

Frequencies (harmonic, cm-1): 30, 40, 81, 90, 114, 148, 159, 196, 227, 254, 364, 373, 411, 415, 434, 541, 546, 588, 606, 655, 708, 725, 777, 794, 829, 858, 874, 897, 921, 981, 997, 1005, 1039, 1095, 1116, 1132, 1185, 1197, 1210, 1223, 1230, 1259, 1316, 1333, 1342, 1428, 1442, 1471, 1491, 1516, 1543, 1597, 1626, 1658, 1674, 2280, 3045, 3124, 3158, 3159, 3187, 3191, 3199, 3211, 3212, 3214
Zero-point energy: 116.9 kcal/mol
Entropy at 298.15 K (vibrations below 60 cm^-1 counted as 60): 478.9 J/(mol K)
Rotational constants (GHz): 2.238, 0.247, 0.228

### CO/N=C\C=C\c1ccc(C#N)cc1, C11H10N2O

24
CO/N=C\C=C\c1ccc(C#N)cc1 C11H10N2O
H 1.7815 1.0192 2.7531
C 0.8575 0.4627 2.6568
C 1.4159 0.8250 -2.1791
H -1.5646 -0.0281 5.4694
C -0.4892 -0.1712 -5.2094
C 0.5814 0.3752 -1.1507
C -0.9714 -0.4401 -2.8201
H 1.7257 1.0008 -4.2977
H 1.9311 1.1234 0.3642
C 1.0739 0.6503 -3.5112
H -0.5936 -0.3608 1.2758
O -0.8419 -0.5924 3.6124
N 0.3388 0.1206 3.7825
H -0.6193 -1.5360 5.4412
C -0.1242 0.0153 -3.8358
H -1.8982 -0.9304 -3.0792
N -0.7848 -0.3227 -6.3192
C -0.6194 -0.2602 -1.4950
H 2.3461 1.3167 -1.9279
C 0.9959 0.5876 0.2345
C 0.3370 0.1833 1.3352
H -1.2860 -0.6156 -0.7227
C -1.3413 -0.9281 4.8994
H -2.2506 -1.4946 4.7232

Frequencies (harmonic, cm-1): 20, 56, 63, 78, 134, 138, 146, 194, 207, 262, 285, 363, 405, 435, 442, 522, 527, 554, 571, 655, 705, 734, 760, 833, 848, 864, 880, 898, 912, 975, 990, 1004, 1037, 1106, 1130, 1164, 1185, 1197, 1219, 1227, 1240, 1287, 1317, 1329, 1339, 1366, 1442, 1471, 1491, 1517, 1545, 1601, 1637, 1656, 1676, 2279, 3045, 3124, 3143, 3158, 3178, 3185, 3197, 3211, 3212, 3219
Zero-point energy: 116.6 kcal/mol
Entropy at 298.15 K (vibrations below 60 cm^-1 counted as 60): 485.5 J/(mol K)
Rotational constants (GHz): 2.450, 0.221, 0.203

### O=[N+]([O-])c1ccc([C@@H](O)/C=C\C2CC2)cc1, C12H13NO3

29
O=[N+]([O-])c1ccc([C@@H](O)/C=C\C2CC2)cc1 C12H13NO3
C 3.2245 -1.1085 0.8137
C 2.1769 -1.4775 -0.0183
C 0.8588 0.3030 0.9505
H 2.3024 -2.3013 -0.7025
N 4.4832 -1.8584 0.7388
H -4.8589 -0.3298 -1.0347
H -1.2262 0.3268 1.3043
H -3.1067 -1.8591 -1.9912
H 0.1699 -1.0212 -0.5951
H -4.2957 1.0019 -2.1424
C 0.9943 -0.7609 0.0557
C -0.8026 1.6320 -0.3336
H -2.5482 -0.5209 -3.0942
H -0.1833 2.4709 -0.6292
H -1.8945 1.7303 -2.0984
O 5.3977 -1.5084 1.4700
H 3.9611 0.1925 2.3367
O -0.3528 2.0641 1.9875
C 3.1212 -0.0580 1.7086
H 1.8162 1.4685 2.4666
O 4.5422 -2.7897 -0.0514
C -3.0025 -0.7978 -2.1548
C -4.0434 0.1120 -1.5855
H -2.6052 -0.4583 -0.0121
C -1.7663 1.2050 -1.1567
C -0.4578 1.0443 1.0029
H -1.1564 2.5861 1.9455
C -2.6732 0.0637 -0.9549
C 1.9254 0.6487 1.7746

Frequencies (harmonic, cm-1): 15, 20, 51, 58, 75, 135, 143, 183, 239, 274, 285, 295, 318, 377, 390, 417, 479, 508, 529, 543, 610, 638, 683, 710, 758, 770, 778, 831, 833, 853, 861, 873, 893, 920, 966, 987, 998, 1002, 1034, 1037, 1056, 1081, 1097, 1126, 1129, 1134, 1182, 1196, 1203, 1205, 1223, 1242, 1279, 1321, 1332, 1350, 1366, 1387, 1407, 1438, 1461, 1475, 1513, 1535, 1584, 1651, 1656, 1706, 3026, 3134, 3147, 3151, 3167, 3183, 3186, 3226, 3234, 3236, 3238, 3248, 3844
Zero-point energy: 145.4 kcal/mol
Entropy at 298.15 K (vibrations below 60 cm^-1 counted as 60): 513.6 J/(mol K)
Rotational constants (GHz): 1.068, 0.237, 0.200